## Computed electron affinities of radicals (isolated molecules, 298.15 K, ±0.6 kcal/mol)

radical: anion | electron affinity (kcal/mol)
[CH2]C(=O)c1nc2ccc(C(=O)OC)cc2[nH]1: [CH2-]C(=O)c1nc2ccc(C(=O)OC)cc2[nH]1 | 61.3
COC(=O)c1ccc2c(c1)[N]C(C(C)=O)=N2: COC(=O)c1ccc2nc(C(C)=O)[n-]c2c1 | 89.1
COC(=O)c1ccc2nc(C([NH])=O)[nH]c2c1: COC(=O)c1ccc2nc(C([NH-])=O)[nH]c2c1 | 82.4
COC(=O)c1ccc2c(c1)[N]C(C(N)=O)=N2: COC(=O)c1ccc2nc(C(N)=O)[n-]c2c1 | 89.4